Distorted molecules, calculated forces (eV/Å, ±0.009) and positions (Å). Atoms in the order of the SMILES, hydrogens last

# C#C/C=C(\c1cccs1)C1CC1

Energy above the relaxed shape: 7.485 eV

atom Fx Fy Fz x y z
C1 9.927 -14.179 -13.954 1.412 -3.539 -0.629
C2 -11.473 18.373 14.333 0.982 -2.871 0.071
C3 3.993 -8.303 2.676 0.276 -1.670 0.747
C4 -2.060 4.350 -3.559 -0.173 -0.528 0.422
C5 -0.939 -0.924 3.689 -0.124 0.090 -0.998
C6 -2.723 4.725 6.389 -0.560 1.239 -1.513
C7 -4.579 11.510 5.601 -0.460 1.454 -2.868
C8 3.787 -7.995 -1.593 0.160 0.540 -3.363
S9 2.323 -3.287 -4.189 0.437 -0.743 -2.241
C10 2.137 3.317 2.575 -0.875 0.261 1.427
C11 -3.511 5.819 -1.529 0.101 1.455 2.048
C12 -9.182 2.527 0.674 -0.188 0.378 2.865
H13 0.362 -1.071 -0.922 2.114 -4.038 -1.197
H14 -1.091 1.189 -0.861 0.360 -2.025 1.816
H15 0.405 -1.788 -2.172 -0.886 2.069 -0.702
H16 0.013 -2.585 -0.939 -0.610 2.597 -3.065
H17 1.657 -1.134 -5.247 0.279 0.565 -4.327
H18 1.130 -0.624 -0.276 -1.926 0.624 1.370
H19 1.335 -3.890 -0.073 -0.484 2.650 2.191
H20 1.260 -0.642 -0.951 1.061 1.779 1.773
H21 5.773 -5.766 1.601 0.410 -0.303 3.068
H22 1.460 0.379 -1.270 -0.997 0.418 3.687

# N#C[C@](N)(CC(=O)O)CC(F)F

Energy above the relaxed shape: 0.359 eV

atom Fx Fy Fz x y z
N1 1.566 0.885 0.294 -2.500 -1.625 -0.708
C2 -1.994 -1.187 -0.577 -1.478 -1.071 -0.542
C3 0.478 1.109 1.760 -0.188 -0.398 -0.393
N4 -0.128 0.046 -1.406 0.949 -1.306 -0.366
C5 -1.002 -0.609 -1.669 -0.233 0.373 0.988
C6 0.403 -3.792 2.538 -0.495 -0.496 2.132
O7 -0.591 3.254 -0.590 -0.267 -1.729 2.216
O8 0.256 0.406 -1.326 -0.961 0.175 3.219
C9 -0.704 -1.980 -2.165 -0.044 0.623 -1.517
C10 0.336 0.167 -0.280 1.216 1.400 -1.557
F11 -0.293 0.244 0.265 1.359 1.986 -2.782
F12 0.243 0.377 -0.055 1.154 2.371 -0.611
H13 -0.049 -0.434 0.532 0.836 -1.925 0.410
H14 0.129 0.356 0.610 0.925 -1.881 -1.222
H15 -0.170 0.251 -0.112 -1.003 1.130 0.964
H16 1.151 0.540 0.252 0.690 0.863 1.124
H17 -0.007 -0.514 0.256 -1.022 -0.442 3.945
H18 -0.075 0.338 0.230 -0.912 1.265 -1.587
H19 0.234 0.828 1.069 -0.092 0.004 -2.479
H20 0.216 -0.283 0.375 2.115 0.825 -1.416

# Nc1ccc([C@H](O)CC(=O)CCCl)cc1

Energy above the relaxed shape: 8.775 eV

atom Fx Fy Fz x y z
N1 -2.744 -3.856 -7.473 -3.861 -3.443 0.610
C2 0.480 -2.371 -2.530 -3.225 -2.296 0.277
C3 4.491 7.503 4.445 -2.748 -1.701 1.292
C4 -0.502 0.502 -0.480 -1.810 -0.590 1.260
C5 -4.824 -5.304 -3.896 -1.204 -0.157 0.107
C6 5.891 4.043 3.481 -0.466 0.943 -0.299
O7 -1.571 -0.061 -3.356 -0.590 1.430 -1.532
C8 -4.102 -5.711 -0.225 1.107 0.513 -0.045
C9 1.492 9.757 -5.519 2.079 1.452 0.010
O10 1.777 -4.005 2.893 1.749 2.614 -0.608
C11 -6.284 -5.070 3.905 3.543 1.283 0.304
C12 6.797 9.164 5.417 4.341 2.259 -0.052
Cl13 -1.547 -0.148 -0.957 6.171 1.913 0.589
C14 0.153 -0.991 -4.710 -1.716 -0.937 -1.011
C15 0.064 -0.954 -2.579 -2.632 -2.015 -0.946
H16 -1.868 0.810 2.695 -4.605 -3.473 1.206
H17 2.234 0.193 3.039 -4.480 -3.698 -0.361
H18 -1.178 -1.025 2.264 -3.127 -1.739 2.240
H19 -0.032 -0.532 1.298 -1.727 0.169 2.015
H20 0.037 0.223 0.130 -0.622 1.738 0.444
H21 0.060 -0.437 1.383 0.018 2.120 -1.842
H22 0.146 1.388 3.077 1.243 -0.224 -1.054
H23 -0.261 -0.705 -1.465 1.154 0.036 0.990
H24 0.832 -2.573 -1.621 3.775 0.370 -0.093
H25 0.224 0.348 0.463 3.593 1.006 1.355
H26 -0.550 -3.503 -2.631 4.296 3.437 0.792
H27 0.244 0.971 -3.703 4.452 2.681 -0.946
H28 -0.254 -0.297 4.376 -1.456 -0.723 -2.295
H29 0.797 2.643 2.279 -2.898 -2.798 -1.872

# Cc1ccc(C(=O)C(=O)C(C)C)cc1

Energy above the relaxed shape: 11.518 eV

atom Fx Fy Fz x y z
C1 -5.430 -13.163 -8.099 3.668 -2.085 2.383
C2 -9.067 1.136 2.067 2.701 -1.651 1.401
C3 10.506 -4.541 4.190 2.792 -1.179 0.143
C4 -6.556 2.557 -3.076 1.999 -0.688 -0.675
C5 4.136 6.991 -19.692 0.662 -0.624 -0.202
C6 -3.909 -4.061 9.117 -0.250 0.056 -1.356
O7 3.386 2.621 -8.007 0.171 0.330 -2.354
C8 0.379 -0.663 1.986 -1.820 0.124 -1.065
O9 0.835 1.476 -1.344 -2.382 -0.837 -0.525
C10 6.665 -1.219 -4.134 -2.447 1.490 -1.310
C11 -4.294 7.253 7.458 -3.821 1.405 -1.275
C12 -13.032 0.891 1.806 -1.620 2.586 -0.596
C13 -12.074 -4.489 14.661 0.356 -0.936 0.876
C14 9.664 -3.584 4.834 1.098 -1.440 1.797
H15 -4.293 0.412 9.186 3.291 -1.941 3.200
H16 -1.420 3.519 0.515 4.112 -3.289 2.228
H17 12.300 9.177 -0.731 4.327 -1.531 2.371
H18 -0.032 0.771 -1.151 3.843 -1.422 -0.096
H19 -0.093 0.562 -1.436 2.332 -0.407 -1.621
H20 -0.532 -0.011 2.091 -2.119 1.599 -2.473
H21 0.545 0.802 -3.051 -4.121 1.151 -0.060
H22 -2.401 -3.864 -3.232 -4.244 0.663 -1.731
H23 1.221 -3.540 0.167 -4.348 2.565 -1.445
H24 10.607 -0.700 -0.942 -0.722 2.491 -0.519
H25 1.619 -0.860 1.192 -2.134 3.522 -1.019
H26 -0.677 0.816 -1.870 -1.799 2.431 0.563
H27 2.339 1.317 -1.286 -0.801 -1.123 1.235
H28 -0.394 0.391 -1.217 0.871 -1.760 2.842

# N#Cc1ccc([C@H](C#N)CCCl)cc1

Energy above the relaxed shape: 0.271 eV

atom Fx Fy Fz x y z
N1 -0.015 0.002 0.006 3.343 -2.591 -3.184
C2 0.012 0.002 -0.004 2.520 -2.052 -2.573
C3 0.006 -0.010 0.001 1.506 -1.381 -1.811
C4 -0.012 0.019 -0.004 0.875 -2.043 -0.758
C5 0.014 -0.002 -0.014 -0.104 -1.387 -0.024
C6 -0.003 -0.001 -0.001 -0.457 -0.074 -0.329
C7 -0.008 -0.017 -0.003 -1.483 0.641 0.525
C8 -0.042 0.045 -0.022 -2.366 1.473 -0.298
N9 0.041 -0.040 0.036 -3.037 2.161 -0.942
C10 0.213 0.347 -0.262 -0.829 1.526 1.602
C11 1.659 2.051 -1.453 0.063 0.757 2.551
Cl12 -2.188 -2.944 2.168 -0.786 -0.383 3.383
C13 0.005 -0.025 0.001 0.177 0.579 -1.386
C14 -0.014 0.013 0.018 1.154 -0.067 -2.127
H15 0.007 -0.014 0.005 1.147 -3.061 -0.525
H16 -0.001 -0.004 -0.002 -0.595 -1.899 0.793
H17 0.000 -0.003 -0.015 -2.107 -0.103 1.023
H18 -0.006 -0.015 0.022 -1.612 2.035 2.164
H19 -0.055 0.024 -0.041 -0.222 2.290 1.111
H20 0.192 0.302 -0.187 0.858 0.232 2.029
H21 0.197 0.258 -0.242 0.497 1.420 3.293
H22 0.000 0.010 -0.003 -0.109 1.590 -1.643
H23 0.002 0.003 -0.003 1.641 0.434 -2.950

# C=C(O)/C=C\C(C)=O

Energy above the relaxed shape: 7.227 eV

atom Fx Fy Fz x y z
C1 3.413 7.726 4.716 -0.826 -1.174 -2.957
C2 0.724 -1.247 -0.438 -0.724 -0.987 -1.562
O3 -4.902 -4.685 -19.078 -1.069 -1.902 -0.591
C4 2.479 5.477 5.869 0.093 0.079 -1.257
C5 -6.374 -8.048 -4.595 0.590 0.796 0.203
C6 -2.630 -9.034 -1.228 0.279 0.354 1.481
C7 5.362 -0.470 -2.033 0.650 1.079 2.620
O8 2.038 7.055 -0.173 -0.197 -1.052 1.630
H9 -0.415 -0.961 0.382 -0.468 -0.366 -3.615
H10 -4.108 -8.078 -3.308 -1.226 -1.975 -3.153
H11 4.709 5.563 16.516 -0.881 -1.680 0.137
H12 -0.182 -1.031 0.049 0.362 0.853 -1.998
H13 4.204 5.515 -1.196 1.181 1.501 -0.017
H14 -1.018 3.021 0.831 0.492 2.069 2.479
H15 -2.107 0.412 0.163 1.862 1.056 2.416
H16 -1.194 -1.214 3.523 0.776 0.531 3.451